A relaxed molecule, calculated positions (Å). Atoms in the order of the SMILES, hydrogens last

## CS(=O)(=O)CC(=O)/C=C(\O)[C@H]1CO1

atom x y z
C1 -2.610 -2.115 0.093
S2 -1.165 -2.136 1.103
O3 -1.085 -3.407 1.758
O4 -1.130 -0.925 1.870
C5 0.182 -2.070 -0.072
C6 0.212 -0.752 -0.807
O7 -0.467 -0.636 -1.840
C8 0.995 0.317 -0.264
C9 0.993 1.531 -0.879
O10 0.330 1.788 -1.993
C11 1.709 2.710 -0.344
C12 1.377 3.209 0.997
O13 2.573 2.471 0.755
H14 -2.597 -1.229 -0.535
H15 -3.446 -2.088 0.787
H16 -2.636 -3.021 -0.504
H17 1.066 -2.228 0.543
H18 0.051 -2.896 -0.767
H19 1.563 0.188 0.643
H20 -0.134 0.945 -2.233
H21 2.071 3.404 -1.092
H22 1.519 4.259 1.214
H23 0.625 2.682 1.570